Conformers (calculated, isolated molecules, atoms numbered as in the SMILES, hydrogens last, ±0.004 eV)

CSCN(C)/C=C/c1ccc(C)cc1:

conformer: shape | energy above the lowest (eV)
1: C1-S2-C3-N4 -72°; S2-C3-N4-C5 -63°; C3-N4-C6-C7 -152°; C6-C7-C8-C9 21° | 0.000
2: C1-S2-C3-N4 72°; S2-C3-N4-C5 64°; C3-N4-C6-C7 154°; C6-C7-C8-C9 -168° | 0.011
3: C1-S2-C3-N4 -63°; S2-C3-N4-C5 155°; C3-N4-C6-C7 -150°; C6-C7-C8-C9 9° | 0.089
4: C1-S2-C3-N4 174°; S2-C3-N4-C5 -70°; C3-N4-C6-C7 -152°; C6-C7-C8-C9 21° | 0.103
5: C1-S2-C3-N4 176°; S2-C3-N4-C5 -71°; C3-N4-C6-C7 -156°; C6-C7-C8-C9 165° | 0.111

CSCN(C)/C=C\c1ccc(C)cc1:

1: C1-S2-C3-N4 -72°; S2-C3-N4-C5 -74°; C3-N4-C6-C7 -148°; C6-C7-C8-C9 -142° | 0.000
2: C1-S2-C3-N4 90°; S2-C3-N4-C5 66°; C3-N4-C6-C7 -49°; C6-C7-C8-C9 -32° | 0.015
3: C1-S2-C3-N4 -77°; S2-C3-N4-C5 -59°; C3-N4-C6-C7 50°; C6-C7-C8-C9 30° | 0.020
4: C1-S2-C3-N4 -63°; S2-C3-N4-C5 -59°; C3-N4-C6-C7 -57°; C6-C7-C8-C9 154° | 0.060
5: C1-S2-C3-N4 -65°; S2-C3-N4-C5 -61°; C3-N4-C6-C7 -55°; C6-C7-C8-C9 -34° | 0.061

CCO[C@H]1C[C@H]2CC[C@H](C)CO[C@@H]2CC[C@@H]1C(=O)CN:

1: C1-C2-O3-C4 -179°; C2-O3-C4-C5 88°; C15-C16-C17-O18 -70°; C16-C17-C19-N20 -177°; C17-C19-N20-H48 56° | 0.000
2: C1-C2-O3-C4 88°; C2-O3-C4-C5 88°; C15-C16-C17-O18 -52°; C16-C17-C19-N20 178°; C17-C19-N20-H48 -60° | 0.031
3: C1-C2-O3-C4 169°; C2-O3-C4-C5 75°; C15-C16-C17-O18 -54°; C16-C17-C19-N20 178°; C17-C19-N20-H48 -60° | 0.058
4: C1-C2-O3-C4 -179°; C2-O3-C4-C5 83°; C15-C16-C17-O18 -82°; C16-C17-C19-N20 34°; C17-C19-N20-H48 -178° | 0.063
5: C1-C2-O3-C4 175°; C2-O3-C4-C5 79°; C15-C16-C17-O18 89°; C16-C17-C19-N20 172°; C17-C19-N20-H48 51° | 0.085